# Conformers (computed, gas phase, atoms numbered as in the SMILES, hydrogens last, ±0.1 kcal/mol)

## O=C[C@@H](C[C@@H]1CO1)OC(F)(F)F

| conformer | shape | ΔE (kcal/mol) |
| --- | --- | --- |
| 1 | O1-C2-C3-C4 49°; C2-C3-C4-C5 -172°; C3-C4-C5-C6 137°; C2-C3-O8-C9 98°; C3-O8-C9-F10 -175° | 0.00 |
| 2 | O1-C2-C3-C4 60°; C2-C3-C4-C5 -172°; C3-C4-C5-C6 -92°; C2-C3-O8-C9 95°; C3-O8-C9-F10 -176° | 0.77 |
| 3 | O1-C2-C3-C4 24°; C2-C3-C4-C5 -75°; C3-C4-C5-C6 -85°; C2-C3-O8-C9 130°; C3-O8-C9-F10 -63° | 2.05 |

## O=C[C@@H](C[C@H]1CO1)OC(F)(F)F

| conformer | shape | ΔE (kcal/mol) |
| --- | --- | --- |
| 1 | O1-C2-C3-C4 78°; C2-C3-C4-C5 68°; C3-C4-C5-C6 -132°; C2-C3-O8-C9 86°; C3-O8-C9-F10 -54° | 0.00 |
| 2 | O1-C2-C3-C4 17°; C2-C3-C4-C5 -74°; C3-C4-C5-C6 -134°; C2-C3-O8-C9 129°; C3-O8-C9-F10 179° | 0.69 |
| 3 | O1-C2-C3-C4 13°; C2-C3-C4-C5 -73°; C3-C4-C5-C6 -132°; C2-C3-O8-C9 117°; C3-O8-C9-F10 180° | 0.73 |
| 4 | O1-C2-C3-C4 67°; C2-C3-C4-C5 -174°; C3-C4-C5-C6 92°; C2-C3-O8-C9 91°; C3-O8-C9-F10 -54° | 0.76 |
| 5 | O1-C2-C3-C4 78°; C2-C3-C4-C5 -71°; C3-C4-C5-C6 -141°; C2-C3-O8-C9 85°; C3-O8-C9-F10 -55° | 0.89 |

## C[S@@](=O)CO/C=C/CC#N

| conformer | shape | ΔE (kcal/mol) |
| --- | --- | --- |
| 1 | C1-S2-C4-O5 65°; S2-C4-O5-C6 80°; C4-O5-C6-C7 -5°; C6-C7-C8-C9 0° | 0.00 |
| 2 | C1-S2-C4-O5 -54°; S2-C4-O5-C6 -80°; C4-O5-C6-C7 175°; C6-C7-C8-C9 -5° | 0.37 |
| 3 | C1-S2-C4-O5 65°; S2-C4-O5-C6 81°; C4-O5-C6-C7 -5°; C6-C7-C8-C9 -118° | 0.73 |
| 4 | C1-S2-C4-O5 66°; S2-C4-O5-C6 179°; C4-O5-C6-C7 0°; C6-C7-C8-C9 -118° | 0.99 |
| 5 | C1-S2-C4-O5 64°; S2-C4-O5-C6 178°; C4-O5-C6-C7 2°; C6-C7-C8-C9 120° | 1.12 |

## CSCC(=O)/N=C\O

| conformer | shape | ΔE (kcal/mol) |
| --- | --- | --- |
| 1 | C1-S2-C3-C4 -72°; S2-C3-C4-O5 93°; C3-C4-N6-C7 177°; N6-C7-O8-H15 1°; hydrogen bond O8-H···O5 1.64 Å | 0.00 |
| 2 | C1-S2-C3-C4 -86°; S2-C3-C4-O5 -104°; C3-C4-N6-C7 -178°; N6-C7-O8-H15 0°; hydrogen bond O8-H···O5 1.63 Å | 0.48 |
| 3 | C1-S2-C3-C4 69°; S2-C3-C4-O5 -5°; C3-C4-N6-C7 -180°; N6-C7-O8-H15 0°; hydrogen bond O8-H···O5 1.65 Å | 1.14 |
| 4 | C1-S2-C3-C4 -175°; S2-C3-C4-O5 -97°; C3-C4-N6-C7 -178°; N6-C7-O8-H15 0°; hydrogen bond O8-H···O5 1.64 Å | 3.05 |

## NCc1ccc(F)cn1

| conformer | shape | ΔE (kcal/mol) |
| --- | --- | --- |
| 1 | H10-N1-C2-C3 74°; N1-C2-C3-C4 21° | 0.00 |
| 2 | H10-N1-C2-C3 -58°; N1-C2-C3-C4 -179° | 0.51 |
| 3 | H10-N1-C2-C3 69°; N1-C2-C3-C4 -62° | 2.77 |